# Isomers of C15H13NO2 (computed, isolated molecules, 298.15 K, ±0.8 kcal/mol)

| isomer | enthalpy above the lowest of these (kcal/mol) |
| --- | --- |
| CC#C/C=C/C=C/C=C/c1ccc([N+](=O)[O-])cc1 | 111.7 |
| C#CC[C@@H](C=C)OC(=O)Cc1ccc(C#N)cc1 | 42.7 |
| Nc1ccc(C(=C=O)COc2ccccc2)cc1 | 16.4 |
| O=C(Cc1ccccc1)/N=C/Oc1ccccc1 | 0.0 |